# Calculated conformers (gas phase, atoms numbered as in the SMILES, hydrogens last, from a machine-learned potential, ±0.004 eV)

## C[C@]1(/C=C/c2ncc(C(=O)OCO)[nH]2)CCC[C@H](N)C1

conformer: shape, ΔE (eV)
- 1: C1-C2-C3-C4 117°; C3-C4-C5-N6 0°; C7-C8-C9-O10 -1°; C8-C9-O11-C12 -179°; C9-O11-C12-O13 -69°; C1 on C2 axial; C3 on C2 equatorial; N19 on C18 axial; hydrogen bond O13-H···O10 2.21 Å, 0.000
- 2: C1-C2-C3-C4 -116°; C3-C4-C5-N6 179°; C7-C8-C9-O10 180°; C8-C9-O11-C12 -178°; C9-O11-C12-O13 -68°; C1 on C2 axial; C3 on C2 equatorial; N19 on C18 axial; hydrogen bond O13-H···O10 2.22 Å, 0.027
- 3: C1-C2-C3-C4 -114°; C3-C4-C5-N6 4°; C7-C8-C9-O10 -179°; C8-C9-O11-C12 178°; C9-O11-C12-O13 68°; C1 on C2 axial; C3 on C2 equatorial; N19 on C18 axial; hydrogen bond O13-H···O10 2.21 Å, 0.037
- 4: C1-C2-C3-C4 117°; C3-C4-C5-N6 0°; C7-C8-C9-O10 180°; C8-C9-O11-C12 178°; C9-O11-C12-O13 68°; C1 on C2 axial; C3 on C2 equatorial; N19 on C18 axial; hydrogen bond O13-H···O10 2.21 Å, 0.037
- 5: C1-C2-C3-C4 -116°; C3-C4-C5-N6 1°; C7-C8-C9-O10 0°; C8-C9-O11-C12 -179°; C9-O11-C12-O13 -69°; C1 on C2 axial; C3 on C2 equatorial; N19 on C18 axial; hydrogen bond O13-H···O10 2.22 Å, 0.079

## C[C@]1(/C=C/c2ncc(C(=O)OCO)[nH]2)CCC[C@@H](N)C1

- 1: C1-C2-C3-C4 1°; C3-C4-C5-N6 -179°; C7-C8-C9-O10 180°; C8-C9-O11-C12 174°; C9-O11-C12-O13 -84°; C1 on C2 axial; C3 on C2 equatorial; N19 on C18 equatorial, 0.000
- 2: C1-C2-C3-C4 -1°; C3-C4-C5-N6 -2°; C7-C8-C9-O10 180°; C8-C9-O11-C12 179°; C9-O11-C12-O13 176°; C1 on C2 axial; C3 on C2 equatorial; N19 on C18 equatorial, 0.023
- 3: C1-C2-C3-C4 -119°; C3-C4-C5-N6 -2°; C7-C8-C9-O10 180°; C8-C9-O11-C12 179°; C9-O11-C12-O13 178°; C1 on C2 axial; C3 on C2 equatorial; N19 on C18 equatorial, 0.031
- 4: C1-C2-C3-C4 -2°; C3-C4-C5-N6 -3°; C7-C8-C9-O10 -2°; C8-C9-O11-C12 180°; C9-O11-C12-O13 177°; C1 on C2 axial; C3 on C2 equatorial; N19 on C18 equatorial, 0.073
- 5: C1-C2-C3-C4 116°; C3-C4-C5-N6 0°; C7-C8-C9-O10 179°; C8-C9-O11-C12 178°; C9-O11-C12-O13 68°; hydrogen bond O13-H···O10 2.20 Å, 0.093

## C[C@]1(/C=C\c2ncc(C(=O)OCO)[nH]2)CCC[C@@H](N)C1

- 1: C1-C2-C3-C4 -179°; C3-C4-C5-N6 -2°; C7-C8-C9-O10 180°; C8-C9-O11-C12 -178°; C9-O11-C12-O13 -68°; C1 on C2 axial; C3 on C2 equatorial; N19 on C18 equatorial; hydrogen bond O13-H···O10 2.22 Å, 0.000
- 2: C1-C2-C3-C4 -61°; C3-C4-C5-N6 0°; C7-C8-C9-O10 179°; C8-C9-O11-C12 -178°; C9-O11-C12-O13 -68°; C1 on C2 equatorial; C3 on C2 axial; N19 on C18 axial; hydrogen bond O13-H···O10 2.22 Å, 0.032
- 3: C1-C2-C3-C4 -94°; C3-C4-C5-N6 -113°; C7-C8-C9-O10 -1°; C8-C9-O11-C12 -178°; C9-O11-C12-O13 -69°; C1 on C2 equatorial; C3 on C2 axial; N19 on C18 axial; hydrogen bond O13-H···O10 2.23 Å, 0.100
- 4: C1-C2-C3-C4 60°; C3-C4-C5-N6 4°; C7-C8-C9-O10 -180°; C8-C9-O11-C12 -179°; C9-O11-C12-O13 -177°; C1 on C2 axial; C3 on C2 equatorial; N19 on C18 equatorial, 0.130
- 5: C1-C2-C3-C4 -63°; C3-C4-C5-N6 2°; C7-C8-C9-O10 -178°; C8-C9-O11-C12 179°; C9-O11-C12-O13 -178°; C1 on C2 axial; C3 on C2 equatorial; N19 on C18 equatorial, 0.144